Calculated conformers of CC(C)c1scc2ccc3cnnc(S(C)(=O)=O)c3c12 (gas phase, atoms numbered as in the SMILES, hydrogens last, from a machine-learned potential, ±0.1 kcal/mol)

conformer  shape                                   energy above the lowest (kcal/mol)
1          C1-C2-C4-S5 67°; N13-C14-S15-C16 37°    0.00
2          C1-C2-C4-S5 119°; N13-C14-S15-C16 34°   1.05
3          C1-C2-C4-S5 -51°; N13-C14-S15-C16 -58°  4.46